Effects of one substituent, computed (gas phase, 298.15 K, machine-learned potential, ±0.6 kcal/mol)

Oxime formation with NO:

{"substituent": "cyano", "molecule": "N#Cc1cccc(C(=O)CBr)c1", "product": "N#Cc1cccc(C(CBr)=NO)c1 + O", "reaction_enthalpy_kcal_per_mol": -11.9}
{"substituent": "nitro", "molecule": "O=C(CBr)c1cccc([N+](=O)[O-])c1", "product": "O=[N+]([O-])c1cccc(C(CBr)=NO)c1 + O", "reaction_enthalpy_kcal_per_mol": -11.7}
{"substituent": "trifluoromethyl", "molecule": "O=C(CBr)c1cccc(C(F)(F)F)c1", "product": "ON=C(CBr)c1cccc(C(F)(F)F)c1 + O", "reaction_enthalpy_kcal_per_mol": -11.6}
{"substituent": "ethynyl", "molecule": "C#Cc1cccc(C(=O)CBr)c1", "product": "C#Cc1cccc(C(CBr)=NO)c1 + O", "reaction_enthalpy_kcal_per_mol": -11.3}
{"substituent": "isopropyl", "molecule": "CC(C)c1cccc(C(=O)CBr)c1", "product": "CC(C)c1cccc(C(CBr)=NO)c1 + O", "reaction_enthalpy_kcal_per_mol": -11.0}
{"substituent": "tert-butyl", "molecule": "CC(C)(C)c1cccc(C(=O)CBr)c1", "product": "CC(C)(C)c1cccc(C(CBr)=NO)c1 + O", "reaction_enthalpy_kcal_per_mol": -11.0}
{"substituent": "methyl", "molecule": "Cc1cccc(C(=O)CBr)c1", "product": "Cc1cccc(C(CBr)=NO)c1 + O", "reaction_enthalpy_kcal_per_mol": -11.0}
{"substituent": "vinyl", "molecule": "C=Cc1cccc(C(=O)CBr)c1", "product": "C=Cc1cccc(C(CBr)=NO)c1 + O", "reaction_enthalpy_kcal_per_mol": -11.0}

Proton affinity:

{"substituent": "bromo", "molecule": "NN1CC(Br)CC1=O", "product": "NN1CC(Br)CC1=[OH+]", "proton_affinity_kcal_per_mol": 213.3}
{"substituent": "mercapto", "molecule": "NN1CC(S)CC1=O", "product": "NN1CC(S)CC1=[OH+]", "proton_affinity_kcal_per_mol": 214.0}
{"substituent": "methylsulfonyl", "molecule": "CS(=O)(=O)C1CC(=O)N(N)C1", "product": "CS(=O)(=O)C1CC(=[OH+])N(N)C1", "proton_affinity_kcal_per_mol": 214.6}
{"substituent": "methoxycarbonyl", "molecule": "COC(=O)C1CC(=O)N(N)C1", "product": "COC(=O)C1CC(=[OH+])N(N)C1", "proton_affinity_kcal_per_mol": 217.5}
{"substituent": "methoxy", "molecule": "COC1CC(=O)N(N)C1", "product": "COC1CC(=[OH+])N(N)C1", "proton_affinity_kcal_per_mol": 219.0}
{"substituent": "isopropyl", "molecule": "CC(C)C1CC(=O)N(N)C1", "product": "CC(C)C1CC(=[OH+])N(N)C1", "proton_affinity_kcal_per_mol": 219.8}
{"substituent": "tert-butyl", "molecule": "CC(C)(C)C1CC(=O)N(N)C1", "product": "CC(C)(C)C1CC(=[OH+])N(N)C1", "proton_affinity_kcal_per_mol": 220.7}
{"substituent": "benzyl", "molecule": "NN1CC(Cc2ccccc2)CC1=O", "product": "NN1CC(Cc2ccccc2)CC1=[OH+]", "proton_affinity_kcal_per_mol": 223.5}